Heats of reaction, computed (gas phase, 298.15 K, machine-learned potential, ±0.6 kcal/mol)

reaction: type; reaction enthalpy (kcal/mol)
C=Cc1ccc(C=C)o1 + [H][H] = C=Cc1ccc(CC)o1: hydrogenation of the C=C bond; -27.2
C=Cc1ccc(C=C)o1 + O = C=Cc1ccc(C(C)O)o1: addition of water to the C=C bond; -7.7
C=Cc1ccc(C=C)o1 + Br = C=Cc1ccc(CCBr)o1: addition of hydrogen bromide to the C=C bond; -13.5
C=Cc1ccc(C=C)o1 + BrBr = C=Cc1ccc(C(Br)CBr)o1: addition of bromine to the C=C bond; -24.6
C=Cc1ccc(C=C)o1 + ClCl = C=Cc1cc(Cl)c(C=C)o1 + Cl: chlorination of the aromatic ring; -26.8
C=Cc1ccc(C=C)o1 + Br = C=Cc1ccc(C(C)Br)o1: addition of hydrogen bromide to the C=C bond; -14.5
C=Cc1ccc(C=C)o1 + O[N+](=O)[O-] = C=Cc1cc([N+](=O)[O-])c(C=C)o1 + O: nitration of the aromatic ring with nitric acid; -27.6
C=Cc1ccc(C=C)o1 + Cl = C=Cc1ccc(C(C)Cl)o1: addition of hydrogen chloride to the C=C bond; -12.0
C=Cc1ccc(CC)o1 + ClCl = C=Cc1oc(CC)cc1Cl + Cl: chlorination of the aromatic ring; -27.2
C=Cc1ccc(CC)o1 + Br = CCc1ccc(C(C)Br)o1: addition of hydrogen bromide to the C=C bond; -15.0
C=Cc1ccc(CC)o1 + ClCl = C=Cc1ccc(CCCl)o1 + Cl: chlorination of a saturated carbon; -28.3
C=Cc1ccc(CC)o1 + ClCl = C=Cc1cc(Cl)c(CC)o1 + Cl: chlorination of the aromatic ring; -27.0
C=Cc1ccc(CC)o1 + ClCl = C=Cc1ccc(C(C)Cl)o1 + Cl: chlorination of a saturated carbon; -29.0
C=Cc1ccc(CC)o1 + O = CCc1ccc(C(C)O)o1: addition of water to the C=C bond; -7.8
C=Cc1ccc(CC)o1 + O[N+](=O)[O-] = C=Cc1oc(CC)cc1[N+](=O)[O-] + O: nitration of the aromatic ring with nitric acid; -28.4
C=Cc1ccc(CC)o1 + Cl = CCc1ccc(C(C)Cl)o1: addition of hydrogen chloride to the C=C bond; -12.4
C=Cc1ccc(Cl)o1 + ClCl = C=Cc1cc(Cl)c(Cl)o1 + Cl: chlorination of the aromatic ring; -25.4
C=Cc1ccc(Cl)o1 + BrBr = Clc1ccc(C(Br)CBr)o1: addition of bromine to the C=C bond; -24.4
C=Cc1ccc(Cl)o1 + ClCl = C=Cc1oc(Cl)cc1Cl + Cl: chlorination of the aromatic ring; -26.4
C=Cc1ccc(Cl)o1 + Cl = ClCCc1ccc(Cl)o1: addition of hydrogen chloride to the C=C bond; -11.4
C=Cc1ccc(Cl)o1 + Br = Clc1ccc(CCBr)o1: addition of hydrogen bromide to the C=C bond; -13.5
C=Cc1ccc(Cl)o1 + C=CC=C = Clc1ccc(C2CC=CCC2)o1: Diels-Alder reaction with 1,3-butadiene; -36.8
C=Cc1ccc(Cl)o1 + [H][H] = CCc1ccc(Cl)o1: hydrogenation of the C=C bond; -27.5
C=Cc1ccc(Cl)o1 + Br = CC(Br)c1ccc(Cl)o1: addition of hydrogen bromide to the C=C bond; -14.5
C=Cc1ccc(O)o1 + Br = CC(Br)c1ccc(O)o1: addition of hydrogen bromide to the C=C bond; -14.6
C=Cc1ccc(O)o1 + Cl = Oc1ccc(CCCl)o1: addition of hydrogen chloride to the C=C bond; -11.0
C=Cc1ccc(O)o1 + C = C=C + Cc1ccc(O)o1: exchange of groups with methane; 8.2
C=Cc1ccc(O)o1 + BrBr = Oc1ccc(C(Br)CBr)o1: addition of bromine to the C=C bond; -24.7
C=Cc1ccc(O)o1 + Cl = CC(Cl)c1ccc(O)o1: addition of hydrogen chloride to the C=C bond; -12.1
C=Cc1ccc(O)o1 + O[N+](=O)[O-] = C=Cc1oc(O)cc1[N+](=O)[O-] + O: nitration of the aromatic ring with nitric acid; -27.5
C=Cc1ccc(O)o1 + ClCl = C=Cc1cc(Cl)c(O)o1 + Cl: chlorination of the aromatic ring; -25.9
C=Cc1ccc(O)o1 + C=CC=C = Oc1ccc(C2CC=CCC2)o1: Diels-Alder reaction with 1,3-butadiene; -35.9
CC(=O)c1ccc(S)o1 + O = CC(O)(O)c1ccc(S)o1: hydration of the carbonyl group; -1.1
CC(=O)c1ccc(S)o1 + NO = CC(=NO)c1ccc(S)o1 + O: oxime formation; -10.8
CC(=O)c1ccc(S)o1 + ClCl = CC(=O)c1oc(S)cc1Cl + Cl: chlorination of the aromatic ring; -24.3
CC(=O)c1ccc(S)o1 + C = CC=O + Cc1ccc(S)o1: exchange of groups with methane; 8.8
CC(=O)c1ccc(S)o1 + ClCl = CC(=O)c1cc(Cl)c(S)o1 + Cl: chlorination of the aromatic ring; -25.7
CC(=O)c1ccc(S)o1 + CO = COC(C)(O)c1ccc(S)o1: addition of methanol to the carbonyl group; -4.4
CC(=O)c1ccc(S)o1 + O[N+](=O)[O-] = CC(=O)c1cc([N+](=O)[O-])c(S)o1 + O: nitration of the aromatic ring with nitric acid; -27.5
CC(=O)c1ccc(S)o1 + ClCl = O=C(CCl)c1ccc(S)o1 + Cl: chlorination of a saturated carbon; -23.7
CCc1ccc(C#N)o1 + C = C#N + CCc1ccc(C)o1: exchange of groups with methane; 5.1
CCc1ccc(C#N)o1 + O = CCc1ccc(C(N)=O)o1: addition of water to the C≡N bond; -21.5
CCc1ccc(C#N)o1 + ClCl = N#Cc1ccc(CCCl)o1 + Cl: chlorination of a saturated carbon; -27.7
CCc1ccc(C#N)o1 + ClCl = CC(Cl)c1ccc(C#N)o1 + Cl: chlorination of a saturated carbon; -27.7
CCc1ccc(C#N)o1 + ClCl = CCc1cc(Cl)c(C#N)o1 + Cl: chlorination of the aromatic ring; -25.3
CCc1ccc(C#N)o1 + O[N+](=O)[O-] = CCc1oc(C#N)cc1[N+](=O)[O-] + O: nitration of the aromatic ring with nitric acid; -25.8
CCc1ccc(C#N)o1 + C = CC + Cc1ccc(C#N)o1: exchange of groups with methane; 2.4
CCc1ccc(C#N)o1 + ClCl = CCc1oc(C#N)cc1Cl + Cl: chlorination of the aromatic ring; -25.7
CCc1ccc(CC)o1 + C = CC + CCc1ccc(C)o1: exchange of groups with methane; 2.4
CCc1ccc(CC)o1 + ClCl = CCc1ccc(C(C)Cl)o1 + Cl: chlorination of a saturated carbon; -29.4
CCc1ccc(CC)o1 + ClCl = CCc1cc(Cl)c(CC)o1 + Cl: chlorination of the aromatic ring; -27.4
CCc1ccc(CC)o1 + ClCl = CCc1ccc(CCCl)o1 + Cl: chlorination of a saturated carbon; -28.6
CCc1ccc(CC)o1 + O[N+](=O)[O-] = CCc1cc([N+](=O)[O-])c(CC)o1 + O: nitration of the aromatic ring with nitric acid; -29.7
CCc1ccc(F)o1 + O[N+](=O)[O-] = CCc1oc(F)cc1[N+](=O)[O-] + O: nitration of the aromatic ring with nitric acid; -27.7
CCc1ccc(F)o1 + C = CC + Cc1ccc(F)o1: exchange of groups with methane; 2.4
CCc1ccc(F)o1 + ClCl = Fc1ccc(CCCl)o1 + Cl: chlorination of a saturated carbon; -28.1
CCc1ccc(F)o1 + ClCl = CCc1cc(Cl)c(F)o1 + Cl: chlorination of the aromatic ring; -24.4
CCc1ccc(F)o1 + ClCl = CC(Cl)c1ccc(F)o1 + Cl: chlorination of a saturated carbon; -28.8
CCc1ccc(F)o1 + O[N+](=O)[O-] = CCc1cc([N+](=O)[O-])c(F)o1 + O: nitration of the aromatic ring with nitric acid; -25.0
CCc1ccc(F)o1 + ClCl = CCc1oc(F)cc1Cl + Cl: chlorination of the aromatic ring; -26.6
CCc1ccc(SC)o1 + ClCl = CSc1ccc(CCCl)o1 + Cl: chlorination of a saturated carbon; -27.1
CCc1ccc(SC)o1 + O[N+](=O)[O-] = CCc1cc([N+](=O)[O-])c(SC)o1 + O: nitration of the aromatic ring with nitric acid; -28.6
CCc1ccc(SC)o1 + C = CC + CSc1ccc(C)o1: exchange of groups with methane; 3.7
CCc1ccc(SC)o1 + ClCl = CCc1cc(Cl)c(SC)o1 + Cl: chlorination of the aromatic ring; -26.6
CCc1ccc(SC)o1 + ClCl = CCc1ccc(SCCl)o1 + Cl: chlorination of a saturated carbon; -27.0
CCc1ccc(SC)o1 + OO = CCc1ccc(S(C)=O)o1 + O: oxidation of the sulfur atom with hydrogen peroxide; -47.4
CCc1ccc(SC)o1 + O[N+](=O)[O-] = CCc1oc(SC)cc1[N+](=O)[O-] + O: nitration of the aromatic ring with nitric acid; -27.8
CCc1ccc(SC)o1 + ClCl = CCc1oc(SC)cc1Cl + Cl: chlorination of the aromatic ring; -26.9
CN(C)c1ccc(N)o1 + O[N+](=O)[O-] = CN(C)c1oc(N)cc1[N+](=O)[O-] + O: nitration of the aromatic ring with nitric acid; -28.4
CN(C)c1ccc(N)o1 + ClCl = CN(CCl)c1ccc(N)o1 + Cl: chlorination of a saturated carbon; -32.8
CN(C)c1ccc(N)o1 + O[N+](=O)[O-] = CN(C)c1cc([N+](=O)[O-])c(N)o1 + O: nitration of the aromatic ring with nitric acid; -36.0
CN(C)c1ccc(N)o1 + ClCl = CN(C)c1oc(N)cc1Cl + Cl: chlorination of the aromatic ring; -25.0
CN(C)c1ccc(N)o1 + ClCl = CN(C)c1cc(Cl)c(N)o1 + Cl: chlorination of the aromatic ring; -27.8
COc1ccc(C=O)o1 + O[N+](=O)[O-] = COc1cc([N+](=O)[O-])c(C=O)o1 + O: nitration of the aromatic ring with nitric acid; -23.8
COc1ccc(C=O)o1 + CN = CN=Cc1ccc(OC)o1 + O: imine formation with methylamine; -4.6
COc1ccc(C=O)o1 + ClCl = COc1cc(Cl)c(C=O)o1 + Cl: chlorination of the aromatic ring; -25.8
COc1ccc(C=O)o1 + ClCl = O=Cc1ccc(OCCl)o1 + Cl: chlorination of a saturated carbon; -28.2
COc1ccc(C=O)o1 + CO = COc1ccc(C(O)OC)o1: addition of methanol to the carbonyl group; -6.5
COc1ccc(C=O)o1 + [H][H] = COc1ccc(CO)o1: hydrogenation of the C=O bond; -14.0
COc1ccc(C=O)o1 + O[N+](=O)[O-] = COc1oc(C=O)cc1[N+](=O)[O-] + O: nitration of the aromatic ring with nitric acid; -25.1
COc1ccc(C=O)o1 + OO = COc1ccc(C(=O)O)o1 + O: oxidation of the C(=O)-H group with hydrogen peroxide; -85.6
COc1ccc(CO)o1 + ClCl = COc1ccc(C(O)Cl)o1 + Cl: chlorination of a saturated carbon; -31.8
COc1ccc(CO)o1 + ClCl = COc1oc(CO)cc1Cl + Cl: chlorination of the aromatic ring; -23.5
COc1ccc(CO)o1 + ClCl = COc1cc(Cl)c(CO)o1 + Cl: chlorination of the aromatic ring; -26.8
COc1ccc(CO)o1 = COc1ccc(C=O)o1 + [H][H]: loss of hydrogen from the alcohol; 14.0
COc1ccc(CO)o1 + O[N+](=O)[O-] = COc1cc([N+](=O)[O-])c(CO)o1 + O: nitration of the aromatic ring with nitric acid; -29.6
COc1ccc(CO)o1 + ClCl = OCc1ccc(OCCl)o1 + Cl: chlorination of a saturated carbon; -28.9
COc1ccc(CO)o1 + C = CO + COc1ccc(C)o1: exchange of groups with methane; 4.1
COc1ccc(CO)o1 + O[N+](=O)[O-] = COc1oc(CO)cc1[N+](=O)[O-] + O: nitration of the aromatic ring with nitric acid; -26.5